## Computed reaction energies (gas phase, 298.15 K, machine-learned potential, ±3 kJ/mol)

reaction: type; ΔH (kJ/mol)
CSc1ccnc(C(C)C)n1 + ClCl -> CC(C)c1nccc(SCCl)n1 + Cl: chlorination of a saturated carbon; -108.2
CSc1ccnc(C(C)C)n1 + O[N+](=O)[O-] -> CSc1cc([N+](=O)[O-])nc(C(C)C)n1 + O: nitration of the aromatic ring with nitric acid; -114.8
CSc1ccnc(C(C)C)n1 + ClCl -> CSc1ccnc(C(C)CCl)n1 + Cl: chlorination of a saturated carbon; -120.9
CSc1ccnc(C(C)C)n1 + OO -> CC(C)c1nccc(S(C)=O)n1 + O: oxidation of the sulfur atom with hydrogen peroxide; -196.3
CSc1ccnc(CO)n1 -> CSc1ccnc(C=O)n1 + [H][H]: loss of hydrogen from the alcohol; 92.5
CSc1ccnc(CO)n1 + ClCl -> OCc1nccc(SCCl)n1 + Cl: chlorination of a saturated carbon; -105.2
CSc1ccnc(CO)n1 + OO -> CS(=O)c1ccnc(CO)n1 + O: oxidation of the sulfur atom with hydrogen peroxide; -193.1
CSc1ccnc(CO)n1 + ClCl -> CSc1cc(Cl)nc(CO)n1 + Cl: chlorination of the aromatic ring; -126.3
CSc1ccnc(Cl)n1 + ClCl -> CSc1cc(Cl)nc(Cl)n1 + Cl: chlorination of the aromatic ring; -124.7
CSc1ccnc(Cl)n1 + O[N+](=O)[O-] -> CSc1nc(Cl)ncc1[N+](=O)[O-] + O: nitration of the aromatic ring with nitric acid; -101.3
CSc1ccnc(Cl)n1 + OO -> CS(=O)c1ccnc(Cl)n1 + O: oxidation of the sulfur atom with hydrogen peroxide; -192.2
CSc1ccnc(Cl)n1 + ClCl -> CSc1nc(Cl)ncc1Cl + Cl: chlorination of the aromatic ring; -113.5
CSc1ccnc(N(C)C)n1 + ClCl -> CN(C)c1nccc(SCCl)n1 + Cl: chlorination of a saturated carbon; -109.2
CSc1ccnc(N(C)C)n1 + O[N+](=O)[O-] -> CSc1nc(N(C)C)ncc1[N+](=O)[O-] + O: nitration of the aromatic ring with nitric acid; -119.2
CSc1ccnc(N(C)C)n1 + O[N+](=O)[O-] -> CSc1cc([N+](=O)[O-])nc(N(C)C)n1 + O: nitration of the aromatic ring with nitric acid; -120.8
CSc1ccnc(N(C)C)n1 + ClCl -> CSc1cc(Cl)nc(N(C)C)n1 + Cl: chlorination of the aromatic ring; -132.3
CSc1ccnc(N)n1 + ClCl -> Nc1nccc(SCCl)n1 + Cl: chlorination of a saturated carbon; -108.2
CSc1ccnc(N)n1 + O[N+](=O)[O-] -> CSc1nc(N)ncc1[N+](=O)[O-] + O: nitration of the aromatic ring with nitric acid; -115.3
CSc1ccnc(N)n1 + O[N+](=O)[O-] -> CSc1cc([N+](=O)[O-])nc(N)n1 + O: nitration of the aromatic ring with nitric acid; -116.6
CSc1ccnc(N)n1 + OO -> CS(=O)c1ccnc(N)n1 + O: oxidation of the sulfur atom with hydrogen peroxide; -197.4
CSc1ccnc(OC(C)=O)n1 + C -> CC + CSc1ccnc(OC=O)n1: exchange of groups with methane; 42.2
CSc1ccnc(OC(C)=O)n1 + ClCl -> CSc1nc(OC(C)=O)ncc1Cl + Cl: chlorination of the aromatic ring; -113.8
CSc1ccnc(OC(C)=O)n1 + ClCl -> CC(=O)Oc1nccc(SCCl)n1 + Cl: chlorination of a saturated carbon; -105.5
CSc1ccnc(OC(C)=O)n1 + O[N+](=O)[O-] -> CSc1nc(OC(C)=O)ncc1[N+](=O)[O-] + O: nitration of the aromatic ring with nitric acid; -103.0